# Calculated isomers of C13H23NO3 (isolated molecules, 298.15 K, ±1.1 kJ/mol)

isomer,ΔH relative to the lowest isomer listed (kJ/mol)
COC(=O)[C@@H]1OCCCC[C@@H]2CN[C@H](C)C[C@H]21,16.0
COC(=O)[C@@H]1OCCCC[C@@H]2CN[C@@H](C)C[C@@H]21,14.3
COC(=O)[C@@H]1OCCCC[C@@H]2CN[C@H](C)C[C@@H]21,4.7
COC(=O)[C@@H]1OCCCC[C@@H]2CN[C@@H](C)C[C@H]21,0.0